Calculated proton affinities (gas phase, 298.15 K, machine-learned potential, ±0.4 kcal/mol)

**NC1COCS1**

| ion formed | atom | proton affinity (kcal/mol) |
| --- | --- | --- |
| [NH3+]C1COCS1 | N | 214.7 |
| NC1C[OH+]CS1 | O | 188.2 |

**OC(F)Cl**

| ion formed | atom | proton affinity (kcal/mol) |
| --- | --- | --- |
| [OH2+]C(F)Cl | O | 159.6 |